## Calculated heats of reaction (gas phase, 298.15 K, ±3 kJ/mol)

reaction: heat of reaction (kJ/mol)
- CCCOC(=O)OCOc1ccccc1[N+](=O)[O-] + water (O) ⇌ CCCOC(=O)OCOc1ccccc1 + nitric acid (O[N+](=O)[O-]): 104
- CCCOC(=O)OCOc1ccc(Cl)cc1 + hydrogen chloride (Cl) ⇌ CCCOC(=O)OCOc1ccccc1 + chlorine (ClCl): 124
- propane (CCC) + COC(=O)OCOc1ccccc1 ⇌ CCCOC(=O)OCOc1ccccc1 + methane (C): -22
- O=C(OCCCCl)OCOc1ccccc1 + hydrogen chloride (Cl) ⇌ CCCOC(=O)OCOc1ccccc1 + chlorine (ClCl): 122
- ethanol (CCO) + COC(=O)O ⇌ CCOC(=O)OC + water (O): -19
- COC(=O)OCCCl + hydrogen chloride (Cl) ⇌ CCOC(=O)OC + chlorine (ClCl): 112
- CCOC(=O)O + methanol (CO) ⇌ CCOC(=O)OC + water (O): -19
- COC(=O)OC(C)Cl + hydrogen chloride (Cl) ⇌ CCOC(=O)OC + chlorine (ClCl): 128
- O=C(OCCCl)OCB(O)O + hydrogen chloride (Cl) ⇌ CCOC(=O)OCB(O)O + chlorine (ClCl): 109
- ethanol (CCO) + O=C(O)OCB(O)O ⇌ CCOC(=O)OCB(O)O + water (O): -19
- CCOC(=O)O + OCB(O)O ⇌ CCOC(=O)OCB(O)O + water (O): -15
- CC(Cl)OC(=O)OCB(O)O + hydrogen chloride (Cl) ⇌ CCOC(=O)OCB(O)O + chlorine (ClCl): 120
- CCOC(=O)OCC(C)(O)OC ⇌ CCOC(=O)OCC(C)=O + methanol (CO): 48
- ethane (CC) + COC(=O)OCC(C)=O ⇌ CCOC(=O)OCC(C)=O + methane (C): -25
- CC(=O)CO + CCOC(=O)O ⇌ CCOC(=O)OCC(C)=O + water (O): -1
- CC(=O)COC(=O)OC(C)Cl + hydrogen chloride (Cl) ⇌ CCOC(=O)OCC(C)=O + chlorine (ClCl): 123
- CCOC(=O)O + CS(=O)(=O)CO ⇌ CCOC(=O)OCS(C)(=O)=O + water (O): 4
- ethanol (CCO) + CS(=O)(=O)COC(=O)O ⇌ CCOC(=O)OCS(C)(=O)=O + water (O): -23
- CS(=O)(=O)COC(=O)OCCCl + hydrogen chloride (Cl) ⇌ CCOC(=O)OCS(C)(=O)=O + chlorine (ClCl): 111
- CCOC(=O)OC(Cl)S(C)(=O)=O + hydrogen chloride (Cl) ⇌ CCOC(=O)OCS(C)(=O)=O + chlorine (ClCl): 108
- CN(C)COC(=O)O + OCO ⇌ CN(C)COC(=O)OCO + water (O): -15
- CN(C)C(Cl)OC(=O)OCO + hydrogen chloride (Cl) ⇌ CN(C)COC(=O)OCO + chlorine (ClCl): 130
- CN(CCl)COC(=O)OCO + hydrogen chloride (Cl) ⇌ CN(C)COC(=O)OCO + chlorine (ClCl): 126
- CN(C)COC(=O)OC=O + hydrogen ([H][H]) ⇌ CN(C)COC(=O)OCO: -70
- ethane (CC) + COC(=O)COC(=O)OCC(C)C ⇌ COC(=O)COC(=O)OCC(C)(C)C + methane (C): -24
- CC(C)(C)COC(=O)O + COC(=O)CO ⇌ COC(=O)COC(=O)OCC(C)(C)C + water (O): -5
- CC(C)(C)COC(=O)OCC(=O)OCCl + hydrogen chloride (Cl) ⇌ COC(=O)COC(=O)OCC(C)(C)C + chlorine (ClCl): 116
- COC(=O)COC(=O)OCC(C)(C)CCl + hydrogen chloride (Cl) ⇌ COC(=O)COC(=O)OCC(C)(C)C + chlorine (ClCl): 118
- COC(=O)COC(=O)OC(Cl)S(C)=O + hydrogen chloride (Cl) ⇌ COC(=O)COC(=O)OCS(C)=O + chlorine (ClCl): 120
- methanol (CO) + CS(=O)COC(=O)OCC(=O)O ⇌ COC(=O)COC(=O)OCS(C)=O + water (O): -20
- CCOC(=O)OCS(C)=O + methyl formate (COC=O) ⇌ COC(=O)COC(=O)OCS(C)=O + methane (C): -20
- COC(=O)COC(=O)O + CS(=O)CO ⇌ COC(=O)COC(=O)OCS(C)=O + water (O): 11
- COC(=O)O + OCB(O)O ⇌ COC(=O)OCB(O)O + water (O): -16
- methanol (CO) + O=C(O)OCB(O)O ⇌ COC(=O)OCB(O)O + water (O): -20
- O=C(OCCl)OCB(O)O + hydrogen chloride (Cl) ⇌ COC(=O)OCB(O)O + chlorine (ClCl): 113
- COC(=O)OC(Cl)B(O)O + hydrogen chloride (Cl) ⇌ COC(=O)OCB(O)O + chlorine (ClCl): 115
- COC(=O)O + OCBr ⇌ COC(=O)OCBr + water (O): -1
- COC(=O)OCN + hydrogen bromide (Br) ⇌ COC(=O)OCBr + ammonia (N): 13
- COC(=O)OC(Cl)Br + hydrogen chloride (Cl) ⇌ COC(=O)OCBr + chlorine (ClCl): 101
- methanol (CO) + O=C(O)OCBr ⇌ COC(=O)OCBr + water (O): -21
- CC(C)(C)COC(=O)OCCl + hydrogen chloride (Cl) ⇌ COC(=O)OCC(C)(C)C + chlorine (ClCl): 118
- ethane (CC) + COC(=O)OCC(C)C ⇌ COC(=O)OCC(C)(C)C + methane (C): -22
- COC(=O)OC(Cl)C(C)(C)C + hydrogen chloride (Cl) ⇌ COC(=O)OCC(C)(C)C + chlorine (ClCl): 127
- CC(C)(C)CO + COC(=O)O ⇌ COC(=O)OCC(C)(C)C + water (O): -20
- COC(=O)OCC(=O)CCl + hydrogen chloride (Cl) ⇌ COC(=O)OCC(C)=O + chlorine (ClCl): 103
- COC(=O)OCC(C)(O)C#N ⇌ COC(=O)OCC(C)=O + hydrogen cyanide (C#N): 50
- acetone (CC(C)=O) + dimethyl carbonate (COC(=O)OC) ⇌ COC(=O)OCC(C)=O + methane (C): -10
- acetaldehyde (CC=O) + CCOC(=O)OC ⇌ COC(=O)OCC(C)=O + methane (C): -27